Conformers (calculated, isolated molecules, atoms numbered as in the SMILES, hydrogens last, ±0.004 eV):

C=C[C@H](N/C=C\Cl)c1ccncc1

| conformer | shape | relative energy (eV) |
| --- | --- | --- |
| 1 | C1-C2-C3-N4 -121°; C2-C3-N4-C5 175°; C3-N4-C5-C6 -152°; C2-C3-C8-C9 -92° | 0.000 |
| 2 | C1-C2-C3-N4 -123°; C2-C3-N4-C5 61°; C3-N4-C5-C6 151°; C2-C3-C8-C9 88° | 0.008 |
| 3 | C1-C2-C3-N4 -123°; C2-C3-N4-C5 61°; C3-N4-C5-C6 149°; C2-C3-C8-C9 -100° | 0.008 |
| 4 | C1-C2-C3-N4 1°; C2-C3-N4-C5 -73°; C3-N4-C5-C6 151°; C2-C3-C8-C9 19° | 0.036 |
| 5 | C1-C2-C3-N4 -120°; C2-C3-N4-C5 -64°; C3-N4-C5-C6 149°; C2-C3-C8-C9 162° | 0.038 |

C=C[C@H](N/C=C\F)C(=O)OC

| conformer | shape | relative energy (eV) |
| --- | --- | --- |
| 1 | C1-C2-C3-N4 8°; C2-C3-N4-C5 82°; C3-N4-C5-C6 151°; C2-C3-C8-O9 128°; C3-C8-O10-C11 -179° | 0.000 |
| 2 | C1-C2-C3-N4 -124°; C2-C3-N4-C5 55°; C3-N4-C5-C6 -150°; C2-C3-C8-O9 90°; C3-C8-O10-C11 176° | 0.019 |
| 3 | C1-C2-C3-N4 -9°; C2-C3-N4-C5 173°; C3-N4-C5-C6 -27°; C2-C3-C8-O9 103°; C3-C8-O10-C11 179° | 0.051 |
| 4 | C1-C2-C3-N4 111°; C2-C3-N4-C5 175°; C3-N4-C5-C6 -25°; C2-C3-C8-O9 92°; C3-C8-O10-C11 178° | 0.063 |
| 5 | C1-C2-C3-N4 6°; C2-C3-N4-C5 80°; C3-N4-C5-C6 149°; C2-C3-C8-O9 -46°; C3-C8-O10-C11 179° | 0.075 |

C=C[C@H](N/C=C/F)C(C)C

| conformer | shape | relative energy (eV) |
| --- | --- | --- |
| 1 | C1-C2-C3-N4 -139°; C2-C3-N4-C5 76°; C3-N4-C5-C6 -13°; C2-C3-C8-C9 56° | 0.000 |
| 2 | C1-C2-C3-N4 -129°; C2-C3-N4-C5 153°; C3-N4-C5-C6 12°; C2-C3-C8-C9 51° | 0.016 |
| 3 | C1-C2-C3-N4 -119°; C2-C3-N4-C5 67°; C3-N4-C5-C6 13°; C2-C3-C8-C9 -53° | 0.019 |
| 4 | C1-C2-C3-N4 -128°; C2-C3-N4-C5 65°; C3-N4-C5-C6 131°; C2-C3-C8-C9 57° | 0.024 |
| 5 | C1-C2-C3-N4 -132°; C2-C3-N4-C5 166°; C3-N4-C5-C6 -13°; C2-C3-C8-C9 55° | 0.066 |

C=C[C@H](N/C=C\F)C(C)C

| conformer | shape | relative energy (eV) |
| --- | --- | --- |
| 1 | C1-C2-C3-N4 -113°; C2-C3-N4-C5 65°; C3-N4-C5-C6 -147°; C2-C3-C8-C9 -55° | 0.000 |
| 2 | C1-C2-C3-N4 -121°; C2-C3-N4-C5 68°; C3-N4-C5-C6 -146°; C2-C3-C8-C9 -170° | 0.025 |
| 3 | C1-C2-C3-N4 -116°; C2-C3-N4-C5 -67°; C3-N4-C5-C6 143°; C2-C3-C8-C9 -61° | 0.036 |
| 4 | C1-C2-C3-N4 115°; C2-C3-N4-C5 -69°; C3-N4-C5-C6 -143°; C2-C3-C8-C9 170° | 0.047 |

C=C[C@H](N/C=C\F)C(F)(F)F

| conformer | shape | relative energy (eV) |
| --- | --- | --- |
| 1 | C1-C2-C3-N4 -11°; C2-C3-N4-C5 161°; C3-N4-C5-C6 152°; C2-C3-C8-F9 -56° | 0.000 |
| 2 | C1-C2-C3-N4 -2°; C2-C3-N4-C5 80°; C3-N4-C5-C6 -145°; C2-C3-C8-F9 -171° | 0.007 |
| 3 | C1-C2-C3-N4 -18°; C2-C3-N4-C5 -66°; C3-N4-C5-C6 -150°; C2-C3-C8-F9 59° | 0.027 |
| 4 | C1-C2-C3-N4 127°; C2-C3-N4-C5 -59°; C3-N4-C5-C6 -151°; C2-C3-C8-F9 -61° | 0.063 |
| 5 | C1-C2-C3-N4 119°; C2-C3-N4-C5 161°; C3-N4-C5-C6 153°; C2-C3-C8-F9 -57° | 0.068 |

18
C=C[C@H](N/C=C\F)C(F)(F)F conformer 1, 0.000 eV
C 0.1102 -2.6120 -0.0297
C -0.3603 -1.7059 -0.8816
C -0.1017 -0.2270 -0.7650
N 0.4838 0.1248 0.4997
C 1.1497 1.3397 0.6285
C 1.2631 2.0107 1.7697
F 0.6471 1.5476 2.8822
C -1.3943 0.5431 -1.0368
F -1.9092 0.2214 -2.2303
F -1.1830 1.8615 -1.0385
F -2.3231 0.2869 -0.1122
H -0.1036 -3.6603 -0.1736
H 0.7232 -2.3294 0.8135
H -0.9610 -2.0121 -1.7277
H 0.5836 0.0821 -1.5592
H -0.0948 -0.1069 1.2936
H 1.6449 1.7212 -0.2510
H 1.8254 2.9147 1.9185

18
C=C[C@H](N/C=C\F)C(F)(F)F conformer 2, 0.007 eV
C 1.3164 1.4329 -0.6770
C 1.5519 0.3855 0.1083
C 0.4839 -0.5772 0.5671
N -0.8609 -0.2743 0.1445
C -1.2202 -0.6323 -1.1502
C -2.0446 0.0665 -1.9242
F -2.5282 1.2531 -1.4880
C 0.4848 -0.6891 2.0863
F -0.3018 -1.6748 2.5105
F 1.7177 -0.9356 2.5458
F 0.0602 0.4430 2.6567
H 0.3270 1.6633 -1.0467
H 2.1225 2.0852 -0.9774
H 2.5577 0.1760 0.4494
H 0.7300 -1.5813 0.2119
H -1.1571 0.6580 0.3956
H -0.8387 -1.5736 -1.5166
H -2.4006 -0.2252 -2.8960

18
C=C[C@H](N/C=C\F)C(F)(F)F conformer 3, 0.027 eV
C 1.4496 -1.8230 0.5397
C 1.5828 -0.5029 0.6266
C 0.4295 0.4480 0.8176
N -0.8521 -0.1274 0.4907
C -1.1311 -0.4792 -0.8311
C -2.3539 -0.4687 -1.3502
F -3.3975 -0.0412 -0.6017
C 0.7020 1.7612 0.0852
F 0.8849 1.5918 -1.2264
F -0.3135 2.6141 0.2429
F 1.8021 2.3533 0.5691
H 2.3184 -2.4557 0.4370
H 0.4776 -2.2934 0.5757
H 2.5654 -0.0498 0.5986
H 0.3916 0.7346 1.8714
H -1.6241 0.3457 0.9331
H -0.3080 -0.8209 -1.4370
H -2.6236 -0.7864 -2.3412

18
C=C[C@H](N/C=C\F)C(F)(F)F conformer 4, 0.063 eV
C 2.2302 -0.9525 0.6449
C 1.6152 -0.2995 -0.3377
C 0.2102 -0.4960 -0.8371
N -0.4970 0.7677 -0.8502
C -0.6351 1.4741 0.3439
C -1.6514 2.2857 0.6144
F -2.6685 2.4101 -0.2698
C -0.5736 -1.5896 -0.1186
F 0.0047 -2.7867 -0.2650
F -1.8058 -1.6815 -0.6341
F -0.7100 -1.3617 1.1896
H 3.2527 -0.7088 0.8932
H 1.7564 -1.7353 1.2169
H 2.1396 0.4821 -0.8736
H 0.2644 -0.8356 -1.8742
H -1.3442 0.7487 -1.3966
H 0.1670 1.3842 1.0594
H -1.7548 2.8948 1.4944

C=C[C@H](N/C=C/F)C(F)F

| conformer | shape | relative energy (eV) |
| --- | --- | --- |
| 1 | C1-C2-C3-N4 -127°; C2-C3-N4-C5 70°; C3-N4-C5-C6 10°; C2-C3-C8-F9 -56° | 0.000 |
| 2 | C1-C2-C3-N4 -12°; C2-C3-N4-C5 167°; C3-N4-C5-C6 131°; C2-C3-C8-F9 60° | 0.010 |
| 3 | C1-C2-C3-N4 -15°; C2-C3-N4-C5 165°; C3-N4-C5-C6 -15°; C2-C3-C8-F9 56° | 0.013 |
| 4 | C1-C2-C3-N4 -10°; C2-C3-N4-C5 160°; C3-N4-C5-C6 138°; C2-C3-C8-F9 -170° | 0.059 |
| 5 | C1-C2-C3-N4 -14°; C2-C3-N4-C5 -72°; C3-N4-C5-C6 24°; C2-C3-C8-F9 -57° | 0.064 |

18
C=C[C@H](N/C=C/F)C(F)F conformer 1, 0.000 eV
C 1.6822 -1.4413 0.4189
C 1.1784 -0.4733 -0.3410
C 0.2410 0.5833 0.1740
N -0.9946 0.7167 -0.5740
C -1.9453 -0.3045 -0.5069
C -1.9371 -1.3399 0.3283
F -2.9989 -2.1750 0.3517
C 0.8867 1.9564 0.1667
F 2.0325 1.9468 0.8823
F 1.2104 2.2990 -1.1135
H 1.4373 -1.5143 1.4710
H 2.3568 -2.1817 0.0155
H 1.4358 -0.4093 -1.3917
H -0.0150 0.3703 1.2150
H -0.8392 1.0394 -1.5173
H -2.7911 -0.1817 -1.1686
H -1.1669 -1.6169 1.0277
H 0.2269 2.7262 0.5617

18
C=C[C@H](N/C=C/F)C(F)F conformer 2, 0.010 eV
C 2.5463 -0.5328 -0.6654
C 1.5427 0.1337 -1.2290
C 0.2768 0.5182 -0.5164
N 0.1481 -0.1464 0.7662
C -0.8358 0.3577 1.6274
C -1.7351 -0.3884 2.2617
F -2.5475 0.1630 3.1839
C -0.9369 0.2521 -1.3962
F -0.9986 -1.0688 -1.7120
F -0.8363 0.9438 -2.5604
H 2.5086 -0.8363 0.3706
H 3.4315 -0.7762 -1.2337
H 1.6034 0.4396 -2.2651
H 0.2805 1.5974 -0.3337
H 0.0979 -1.1503 0.6531
H -0.7953 1.4228 1.8155
H -1.8755 -1.4528 2.1475
H -1.8748 0.5236 -0.9140

18
C=C[C@H](N/C=C/F)C(F)F conformer 3, 0.013 eV
C 1.1673 -2.3830 0.4144
C 0.6712 -1.6513 -0.5791
C 0.1782 -0.2383 -0.4298
N -0.0269 0.1199 0.9526
C -0.1800 1.4587 1.3050
C 0.1042 2.5212 0.5526
F 0.0001 3.7555 1.0922
C -1.0918 -0.0320 -1.2452
F -2.0320 -0.9373 -0.8661
F -0.8354 -0.2416 -2.5634
H 1.2517 -1.9923 1.4180
H 1.5104 -3.3905 0.2328
H 0.6099 -2.0604 -1.5790
H 0.9285 0.4386 -0.8491
H -0.6708 -0.4968 1.4230
H -0.5128 1.6286 2.3191
H 0.4479 2.5391 -0.4685
H -1.5196 0.9619 -1.1297

18
C=C[C@H](N/C=C/F)C(F)F conformer 4, 0.059 eV
C 0.8824 -1.0366 -2.3024
C 0.5483 -1.5459 -1.1205
C -0.1474 -0.7812 -0.0266
N -0.2016 0.6348 -0.3085
C -1.1558 1.3987 0.3759
C -0.9265 2.6018 0.8890
F -1.9424 3.3240 1.4049
C 0.5222 -1.0956 1.3067
F -0.2075 -0.5940 2.3320
F 1.7434 -0.4997 1.3554
H 1.3778 -1.6449 -3.0442
H 0.6559 -0.0103 -2.5512
H 0.7735 -2.5831 -0.8987
H -1.1753 -1.1453 0.0644
H 0.7203 1.0489 -0.2989
H -2.1523 0.9805 0.4165
H 0.0242 3.1109 0.9279
H 0.6609 -2.1634 1.4783